**Calculated electron affinities of radicals (gas phase, 298.15 K, machine-learned potential, ±0.4 kcal/mol)**

| radical | anion | electron affinity (kcal/mol) |
| --- | --- | --- |
| [O]NC1CCNS1 | [O-]NC1CCNS1 | 20.6 |
| ONC1CC[N]S1 | ONC1CC[N-]S1 | 29.7 |